# Bond lengths and angles of Brc1ccncn1, calculated (gas phase, atoms numbered as in the SMILES, hydrogens last)

| bond | length (Å) |
| --- | --- |
| Br1-C2 | 1.887 |
| C2:C3 | 1.389 |
| C3:C4 | 1.385 |
| C4:N5 | 1.337 |
| N5:C6 | 1.328 |
| C6:N7 | 1.338 |
| N7:C2 | 1.317 |

| angle | value (degrees) |
| --- | --- |
| Br1-C2-C3 | 119.3 |
| Br1-C2-N7 | 117.2 |
| C3-C2-N7 | 123.5 |
| C2-C3-C4 | 115.5 |
| C3-C4-N5 | 122.7 |
| C4-N5-C6 | 115.6 |
| N5-C6-N7 | 127.1 |
| C6-N7-C2 | 115.5 |